# Computed conformers (isolated molecules, atoms numbered as in the SMILES, hydrogens last, ±0.4 kJ/mol)

## OCCBC(F)(F)F

{"conformer": "1", "shape": "H9-O1-C2-C3 -180°; O1-C2-C3-B4 -61°; C2-C3-B4-C5 161°; C3-B4-C5-F6 -1°", "delta_e_kj_per_mol": 0.00}
{"conformer": "2", "shape": "H9-O1-C2-C3 178°; O1-C2-C3-B4 -55°; C2-C3-B4-C5 147°; C3-B4-C5-F6 -26°", "delta_e_kj_per_mol": 0.21}
{"conformer": "3", "shape": "H9-O1-C2-C3 -180°; O1-C2-C3-B4 -180°; C2-C3-B4-C5 180°; C3-B4-C5-F6 0°", "delta_e_kj_per_mol": 1.63}
{"conformer": "4", "shape": "H9-O1-C2-C3 180°; O1-C2-C3-B4 -180°; C2-C3-B4-C5 0°; C3-B4-C5-F6 -59°", "delta_e_kj_per_mol": 3.93}

## CC(C)(C)[C@H]1NCC[C@H]2[C@H]1CC[C@H]2NCc1ccccn1

{"conformer": "1", "shape": "C1-C2-C5-N6 38°; C12-C13-N14-C15 -70°; C13-N14-C15-C16 -175°; N14-C15-C16-C17 -81°; C2 on C5 axial; C13 on C9 equatorial; C11 on C10 equatorial", "delta_e_kj_per_mol": 0.00}
{"conformer": "2", "shape": "C1-C2-C5-N6 52°; C12-C13-N14-C15 -167°; C13-N14-C15-C16 -165°; N14-C15-C16-C17 -138°", "delta_e_kj_per_mol": 5.77}
{"conformer": "3", "shape": "C1-C2-C5-N6 -67°; C12-C13-N14-C15 -167°; C13-N14-C15-C16 77°; N14-C15-C16-C17 25°", "delta_e_kj_per_mol": 6.14}
{"conformer": "4", "shape": "C1-C2-C5-N6 169°; C12-C13-N14-C15 -67°; C13-N14-C15-C16 -174°; N14-C15-C16-C17 -69°", "delta_e_kj_per_mol": 7.37}

## CC(C)(C)[C@H]1NCC[C@H]2[C@H]1CC[C@@H]2NCc1ccccn1

{"conformer": "1", "shape": "C1-C2-C5-N6 153°; C12-C13-N14-C15 70°; C13-N14-C15-C16 60°; N14-C15-C16-C17 -125°; C2 on C5 axial; C13 on C9 equatorial; C11 on C10 equatorial", "delta_e_kj_per_mol": 0.00}
{"conformer": "2", "shape": "C1-C2-C5-N6 -85°; C12-C13-N14-C15 -55°; C13-N14-C15-C16 -92°; N14-C15-C16-C17 -30°; C2 on C5 axial; C13 on C9 equatorial; C11 on C10 equatorial", "delta_e_kj_per_mol": 1.41}
{"conformer": "3", "shape": "C1-C2-C5-N6 155°; C12-C13-N14-C15 -176°; C13-N14-C15-C16 83°; N14-C15-C16-C17 -146°; C2 on C5 axial; C13 on C9 equatorial; C11 on C10 equatorial", "delta_e_kj_per_mol": 1.56}
{"conformer": "4", "shape": "C1-C2-C5-N6 -87°; C12-C13-N14-C15 70°; C13-N14-C15-C16 165°; N14-C15-C16-C17 134°; C2 on C5 axial; C13 on C9 equatorial; C11 on C10 equatorial", "delta_e_kj_per_mol": 2.52}
{"conformer": "5", "shape": "C1-C2-C5-N6 -85°; C12-C13-N14-C15 74°; C13-N14-C15-C16 -178°; N14-C15-C16-C17 20°; C2 on C5 axial; C13 on C9 equatorial; C11 on C10 equatorial", "delta_e_kj_per_mol": 3.76}

## CC(C)(C)[C@H]1NCC[C@H]2[C@@H]1CC[C@@H]2NCc1ccccn1

{"conformer": "1", "shape": "C1-C2-C5-N6 66°; C12-C13-N14-C15 67°; C13-N14-C15-C16 60°; N14-C15-C16-C17 -132°", "delta_e_kj_per_mol": 0.00}
{"conformer": "2", "shape": "C1-C2-C5-N6 179°; C12-C13-N14-C15 68°; C13-N14-C15-C16 77°; N14-C15-C16-C17 29°; C2 on C5 equatorial; C13 on C9 axial; C11 on C10 equatorial", "delta_e_kj_per_mol": 0.80}
{"conformer": "3", "shape": "C1-C2-C5-N6 -54°; C12-C13-N14-C15 179°; C13-N14-C15-C16 -50°; N14-C15-C16-C17 -78°", "delta_e_kj_per_mol": 3.36}
{"conformer": "4", "shape": "C1-C2-C5-N6 -54°; C12-C13-N14-C15 73°; C13-N14-C15-C16 -164°; N14-C15-C16-C17 -134°", "delta_e_kj_per_mol": 4.34}
{"conformer": "5", "shape": "C1-C2-C5-N6 -69°; C12-C13-N14-C15 76°; C13-N14-C15-C16 62°; N14-C15-C16-C17 -133°", "delta_e_kj_per_mol": 7.71}